**Calculated enthalpies of isomers (gas phase, 298.15 K)**

C13H21NO2 (±0.011 eV):

| isomer | enthalpy above the lowest of these (eV) |
| --- | --- |
| O=C([C@@H]1CC[C@H]2OCC[C@H]2C1)N1CCCC1 | 0.000 |
| O=C([C@@H]1CC[C@H]2OCC[C@@H]2C1)N1CCCC1 | 0.049 |
| O=C([C@@H]1CC[C@@H]2OCC[C@H]2C1)N1CCCC1 | 0.112 |
| O=C([C@@H]1CC[C@@H]2OCC[C@@H]2C1)N1CCCC1 | 0.130 |

C10H13F (±0.009 eV):

| isomer | enthalpy above the lowest of these (eV) |
| --- | --- |
| C#CC[C@@H](C=C)C[C@@H](F)C=C | 0.000 |
| C#CC[C@@H](C=C)C[C@H](F)C=C | 0.022 |

C17H30ClNO3SSi (±0.015 eV):

| isomer | enthalpy above the lowest of these (eV) |
| --- | --- |
| CCOc1ccc(Cl)cc1[C@@H](C)[C@H](N(C)C)[Si](C)(C)CS(C)(=O)=O | 0.000 |
| CCOc1ccc(Cl)cc1[C@@H](C)[C@@H](N(C)C)[Si](C)(C)CS(C)(=O)=O | 0.146 |

C5H6N2O2 (±0.008 eV):

| isomer | enthalpy above the lowest of these (eV) |
| --- | --- |
| N#CC/C(=N\O)[C@@H]1CO1 | 0.000 |
| N#CC/C(=N/O)[C@@H]1CO1 | 0.032 |

C6H9N (±0.014 eV):

| isomer | enthalpy above the lowest of these (eV) |
| --- | --- |
| C=CCCCC#N | 0.000 |
| CC#C/C(C)=N/C | 1.391 |
| C#CCC/C=N/C | 1.557 |
| C#CC/N=C/CC | 1.602 |

C9H9N3O2S2 (±0.03 eV):

| isomer | enthalpy above the lowest of these (eV) |
| --- | --- |
| CS[C@@H](NC(C)=O)c1snc(C#N)c1C=O | 0.000 |
| N#C[C@@H]1CCN(COC(=O)c2ccsn2)S1 | 0.495 |